Tautomers (computed, gas phase, 298.15 K, ±1.5 kJ/mol)

tautomer A: tautomer B; ΔH (A to B) (kJ/mol); ΔG (A to B) (kJ/mol)
CCCOCC(=N)O: CCCOCC(N)=O; -51.2; -55.2
CCCOC=C(N)O: CCCOCC(N)=O; -102.5; -103.8